# Computed geometry and vibrations (isolated molecules, Å, at the energy minimum)

## CSCNC(=O)[C@@H](N)C(N)=O, C5H11N3O2S

Vibrational wavenumbers, cm⁻¹: 34, 38, 72, 79, 108, 172, 191, 257, 272, 279, 332, 340, 413, 424, 466, 519, 570, 631, 655, 700, 714, 741, 755, 787, 860, 887, 942, 971, 979, 1046, 1113, 1135, 1150, 1198, 1254, 1280, 1302, 1331, 1347, 1363, 1404, 1467, 1474, 1488, 1563, 1619, 1652, 1721, 1772, 3047, 3049, 3078, 3136, 3144, 3152, 3476, 3522, 3548, 3603, 3696
Zero-point energy: 112.0 kcal/mol
Entropy at 298.15 K (vibrations below 60 cm^-1 counted as 60): 466.3 J/(mol K)
Rotational constants (GHz): 1.514, 0.552, 0.522

22
CSCNC(=O)[C@@H](N)C(N)=O
H -0.973 -1.196 -1.332
H 1.558 0.507 -2.185
O 1.705 -0.448 -0.008
H -0.427 1.813 -0.390
C 0.658 1.112 -2.110
H 0.848 2.098 -2.528
N 0.321 1.215 -0.716
H -1.526 1.333 2.152
C -0.702 -1.250 -2.384
H -0.166 -2.721 2.126
H 1.096 -1.812 1.322
N 0.282 -1.846 1.920
H -0.313 2.430 2.256
O -1.563 -0.687 2.553
C -0.448 -0.725 2.065
S -0.657 0.393 -3.119
N -0.686 1.678 1.697
H 1.115 0.698 2.269
C 0.836 0.393 0.209
C 0.249 0.574 1.613
H -1.467 -1.811 -2.916
H 0.259 -1.747 -2.494

## CSCNC(=O)[C@@H](N)[C@H]1CO1, C6H12N2O2S

Vibrational wavenumbers, cm⁻¹: 32, 44, 62, 80, 96, 161, 168, 206, 261, 273, 316, 317, 330, 429, 441, 564, 651, 687, 705, 732, 772, 836, 851, 879, 929, 954, 963, 977, 1045, 1070, 1096, 1111, 1131, 1159, 1177, 1230, 1265, 1284, 1290, 1330, 1339, 1354, 1364, 1460, 1463, 1473, 1486, 1538, 1555, 1665, 1744, 3043, 3049, 3078, 3125, 3130, 3138, 3144, 3153, 3224, 3503, 3585, 3586
Zero-point energy: 118.8 kcal/mol
Entropy at 298.15 K (vibrations below 60 cm^-1 counted as 60): 472.2 J/(mol K)
Rotational constants (GHz): 1.624, 0.517, 0.471

23
CSCNC(=O)[C@@H](N)[C@H]1CO1
H 2.659 -0.717 -1.616
H -1.662 2.641 -1.671
C 1.347 -1.258 0.433
H -1.396 2.222 2.859
H 1.109 -2.466 2.255
N -0.458 1.058 -1.053
C 0.771 -1.030 -0.937
H -0.637 1.020 1.801
H 1.622 -0.359 0.976
C -0.540 -0.263 -0.775
C -1.559 1.955 -0.833
O 2.317 -2.304 0.510
C 1.056 -2.476 1.175
H -2.459 1.352 -0.745
H 1.521 -0.346 -2.714
S -1.379 2.998 0.633
H 0.505 -2.005 -1.353
O -1.552 -0.829 -0.394
H 0.400 -3.212 0.730
N 1.748 -0.289 -1.730
H 0.460 1.411 -1.280
C -1.465 1.719 1.898
H -2.406 1.178 1.833

## CSCNC(=O)[C@@H](N)CO, C5H12N2O2S

Vibrational wavenumbers, cm⁻¹: 35, 50, 69, 89, 116, 168, 192, 215, 264, 296, 330, 354, 432, 479, 500, 569, 608, 671, 716, 762, 796, 832, 882, 937, 951, 977, 995, 1044, 1078, 1118, 1134, 1191, 1238, 1255, 1284, 1322, 1338, 1364, 1398, 1404, 1428, 1464, 1474, 1486, 1498, 1561, 1663, 1725, 3040, 3049, 3060, 3078, 3113, 3139, 3144, 3152, 3490, 3584, 3591, 3807
Zero-point energy: 115.8 kcal/mol
Entropy at 298.15 K (vibrations below 60 cm^-1 counted as 60): 457.9 J/(mol K)
Rotational constants (GHz): 2.432, 0.540, 0.513

22
CSCNC(=O)[C@@H](N)CO
H 1.828 0.746 -3.771
H 0.257 1.671 0.469
H -0.298 0.525 2.766
H 1.299 0.260 2.927
C -0.303 -0.211 0.056
S 0.395 2.209 -2.603
C 1.051 0.588 -3.028
H -0.139 -2.715 1.142
O -1.548 -1.639 2.221
N 0.573 0.453 2.251
H -1.390 2.593 -1.123
C -0.829 1.695 -1.375
C 0.462 -0.653 1.305
H -2.042 -1.616 1.396
H 0.272 -0.048 -3.441
H 0.310 -2.203 2.779
H 1.470 -0.912 0.967
H -1.501 0.960 -1.811
O -0.893 -1.023 -0.647
H 1.488 0.110 -2.154
N -0.258 1.112 -0.193
C -0.202 -1.903 1.866

## CSCNC(=O)[C@@H](N)Cc1ccccc1, C11H16N2OS

Vibrational wavenumbers, cm⁻¹: 19, 40, 49, 65, 101, 105, 110, 161, 183, 228, 247, 282, 285, 320, 387, 399, 416, 446, 489, 530, 571, 608, 629, 690, 713, 718, 748, 769, 775, 819, 857, 868, 882, 923, 943, 947, 978, 994, 1010, 1014, 1019, 1045, 1052, 1090, 1110, 1119, 1173, 1183, 1201, 1227, 1234, 1242, 1269, 1298, 1328, 1336, 1361, 1366, 1373, 1414, 1470, 1477, 1483, 1488, 1489, 1532, 1551, 1629, 1652, 1664, 1731, 3045, 3045, 3056, 3069, 3117, 3135, 3138, 3147, 3164, 3179, 3189, 3198, 3206, 3488, 3581, 3588
Zero-point energy: 163.4 kcal/mol
Entropy at 298.15 K (vibrations below 60 cm^-1 counted as 60): 525.2 J/(mol K)
Rotational constants (GHz): 0.720, 0.397, 0.312

31
CSCNC(=O)[C@@H](N)Cc1ccccc1
C 1.133 1.755 2.586
H 3.269 -1.186 -1.156
H -0.904 1.199 2.964
H 1.406 1.748 3.632
C -1.342 -0.774 -1.168
H 1.629 -0.723 -0.680
H -2.637 1.291 1.265
C -2.085 -0.439 0.131
H 0.124 1.794 -1.142
C -0.547 1.443 0.862
H 2.167 -0.482 -2.359
N -0.779 -2.000 -1.191
H -3.137 -0.630 -0.095
C 0.408 1.788 -0.098
H -2.247 1.622 -0.425
H 2.433 2.377 -0.477
H -0.400 -3.416 -2.684
C 2.235 -1.129 -1.486
C 2.076 2.089 1.620
H -0.837 -2.534 -0.337
H -0.855 -1.018 1.656
C -1.943 1.058 0.455
C 1.707 2.109 0.279
H 3.086 2.340 1.911
O -1.316 0.011 -2.105
N -1.701 -1.350 1.205
H -0.071 -1.720 -3.088
H -2.419 -1.382 1.914
S 1.720 -2.805 -1.891
C -0.168 1.438 2.206
C -0.007 -2.473 -2.307

## CSCNC(=O)[C@@H](N)N(C)C, C6H15N3OS

Vibrational wavenumbers, cm⁻¹: 49, 56, 77, 91, 111, 158, 183, 213, 231, 240, 267, 278, 295, 327, 371, 387, 436, 519, 578, 629, 681, 707, 748, 774, 832, 868, 903, 959, 976, 1035, 1059, 1070, 1085, 1116, 1139, 1194, 1199, 1220, 1238, 1287, 1308, 1330, 1366, 1390, 1404, 1438, 1458, 1468, 1473, 1483, 1489, 1502, 1513, 1528, 1556, 1652, 1746, 2981, 3008, 3016, 3054, 3078, 3078, 3094, 3121, 3123, 3143, 3148, 3151, 3504, 3578, 3610
Zero-point energy: 140.6 kcal/mol
Entropy at 298.15 K (vibrations below 60 cm^-1 counted as 60): 484.2 J/(mol K)
Rotational constants (GHz): 1.582, 0.544, 0.498

26
CSCNC(=O)[C@@H](N)N(C)C
C 0.457 -0.133 1.064
H -0.288 1.814 -1.736
H -1.102 1.094 1.787
H 2.062 -1.010 -1.171
C -2.488 1.796 -0.204
N -1.404 0.825 -0.217
H -0.060 -3.339 1.300
H -3.204 1.544 -0.984
N -0.132 -1.322 0.815
O 1.608 -0.001 1.449
S 1.166 -3.207 -0.696
H 0.046 0.083 -1.539
H 3.205 -2.004 -0.247
C -0.479 1.071 0.886
H 1.435 -2.418 1.555
H 1.264 2.066 1.055
C -0.735 0.841 -1.514
H -0.037 3.022 1.326
H -2.133 2.819 -0.381
H -1.466 0.597 -2.283
N 0.319 2.273 0.753
H -1.027 -1.271 0.351
C 2.468 -2.011 -1.046
C 0.586 -2.565 0.892
H -3.000 1.761 0.757
H 2.937 -2.325 -1.974

## CSCNC(=O)[C@@H](N)O, C4H10N2O2S

Vibrational wavenumbers, cm⁻¹: 45, 53, 83, 96, 168, 195, 257, 296, 324, 363, 395, 475, 518, 531, 591, 671, 712, 754, 792, 852, 890, 955, 976, 1039, 1062, 1127, 1151, 1204, 1249, 1282, 1316, 1333, 1365, 1380, 1465, 1474, 1479, 1487, 1569, 1675, 1739, 3018, 3050, 3080, 3139, 3146, 3154, 3506, 3596, 3596, 3698
Zero-point energy: 97.7 kcal/mol
Entropy at 298.15 K (vibrations below 60 cm^-1 counted as 60): 430.1 J/(mol K)
Rotational constants (GHz): 2.535, 0.722, 0.697

19
CSCNC(=O)[C@@H](N)O
H 1.414 0.656 -0.544
O -1.497 -0.459 -0.852
H -1.126 -2.439 -0.808
C -0.277 -0.376 -0.850
H 0.227 2.813 -0.998
H 1.603 -1.769 0.629
H -0.572 0.270 1.918
N 0.421 0.762 -0.684
H 0.845 -1.627 -2.158
H -1.270 1.918 -0.667
H -1.009 1.442 3.170
C -0.220 2.020 -0.403
O -0.210 -2.755 -0.801
H 2.431 -2.292 -0.669
N 1.798 -1.574 -0.346
S -0.064 2.550 1.317
C -1.021 1.243 2.102
H -2.047 1.246 1.741
C 0.573 -1.628 -1.097